# Electron affinities of radicals (computed, gas phase, 298.15 K, ±2 kJ/mol)

{"radical": "C=CCCC(C[NH])CN", "anion": "C=CCCC(C[NH-])CN", "electron_affinity_kj_per_mol": 114}